Tautomeric equilibria, calculated (isolated molecules, 298.15 K, ±0.018 eV)

tautomer A: tautomer B | ΔH (A to B) (eV) | ΔG (A to B) (eV) | B at equilibrium (%)
CSC(=N)C(O)NCCl: CSC(N)C(=O)NCCl | -0.821 | -0.826 | >99
CSC(N)C(O)=NCCl: CSC(N)C(=O)NCCl | -0.642 | -0.648 | >99
CSC(N)=C(O)NCCl: CSC(N)C(=O)NCCl | -0.694 | -0.691 | >99
CSC(=N)C(O)NCN: CSC(N)C(=O)NCN | -0.763 | -0.796 | >99
CSC(N)C(O)=NCN: CSC(N)C(=O)NCN | -0.615 | -0.621 | >99
CSC(N)=C(O)NCN: CSC(N)C(=O)NCN | -0.839 | -0.825 | >99
CSC(N)=C(O)NCN(C)C: CSC(N)C(=O)NCN(C)C | -0.746 | -0.764 | >99
CSC(N)C(O)=NCN(C)C: CSC(N)C(=O)NCN(C)C | -0.427 | -0.444 | >99
CSC(=N)C(O)NCN(C)C: CSC(N)C(=O)NCN(C)C | -0.683 | -0.714 | >99
CSC(N)C(O)=NCS: CSC(N)C(=O)NCS | -0.672 | -0.662 | >99
CSC(=N)C(O)NCS: CSC(N)C(=O)NCS | -0.848 | -0.845 | >99
CSC(N)=C(O)NCS: CSC(N)C(=O)NCS | -0.770 | -0.765 | >99